## Geometry (computed, gas phase, Å, at the energy minimum)

21
C8H12S
C -1.1384 -2.3999 1.1919
H 1.3263 1.0233 2.1329
H -1.9456 -1.7353 1.4966
H 0.6314 3.1292 0.9040
H 2.5068 3.4468 -0.6711
C 0.6694 2.2670 -1.1167
H 2.7592 1.6400 -0.7394
S 0.4584 -1.6453 1.6280
C 0.8725 0.9935 1.1476
H -0.5188 -3.4676 -0.6244
H -2.1156 -2.4232 -2.1440
H 0.4444 1.3350 -1.6111
C 0.3373 -0.1535 0.7194
C 2.0709 2.4615 -0.6114
H -2.7964 -1.4172 -0.7498
C -1.2272 -2.7339 -0.2582
C -2.0895 -2.1600 -1.0968
H -0.1463 -0.2298 -0.2471
H -1.1836 -3.3001 1.8050
C 0.9328 2.2438 0.3596
H 0.1520 3.1258 -1.5149
SMILES: C=CCS/C=C/C1CC1

41
C13H20N6O2
H -2.5624 -2.9248 -2.9616
C 3.5441 2.7331 -0.0633
N 1.8055 4.3060 -0.6256
H 3.1953 -0.1596 1.5466
H -0.1375 -2.6975 0.5136
H 4.7473 1.4222 0.9163
H -3.4569 -2.2734 -1.5829
H 3.7264 2.3350 -1.0727
H -1.7413 -0.6359 -2.3262
H -2.4016 0.6696 -0.4107
N -0.1199 2.8421 0.6880
C -1.4387 -1.5288 -1.7739
C -2.3455 -0.2778 0.1569
H 2.7789 0.2527 -0.1225
O -3.2552 -3.2516 0.7835
N 3.7972 1.7577 0.9853
H -0.4917 -1.8764 -2.1918
N -1.0901 -2.3605 0.5627
C 0.0706 -0.3440 -0.1605
H -0.0381 0.5344 -0.8026
C 1.1360 2.4199 0.6715
H -2.6458 -4.5598 -1.2784
C -2.4751 -2.6298 -1.9176
H 0.8893 -0.9349 -0.5791
C -1.9654 -3.4812 0.2714
C 1.4903 1.1353 1.3771
H -1.5393 -4.3527 0.7702
O -3.1330 -0.5011 1.0430
C 2.1120 3.1789 0.0023
H 0.6607 -0.7786 1.8706
C -0.3444 3.9960 0.0502
H 4.1860 3.6017 0.0691
C 2.8553 0.6493 0.9011
N -2.0143 -3.7800 -1.1458
H 1.6037 1.3960 2.4337
N 0.5436 4.7349 -0.6019
H -0.5163 0.5022 1.7303
C -1.2084 -1.1820 -0.2930
C 0.3814 0.0885 1.2712
H -1.3565 4.3755 0.0540
H -3.2461 -2.4009 1.2414
SMILES: O=C[C@]1(CC[C@H]2CNCc3nncnc32)CCN[C@H](O)N1